Calculated conformers (isolated molecules, atoms numbered as in the SMILES, hydrogens last, ±0.004 eV)

COBC[SiH3]:

conformer	shape	energy above the lowest (eV)
1	C1-O2-B3-C4 -177°; O2-B3-C4-Si5 98°	0.000
2	C1-O2-B3-C4 177°; O2-B3-C4-Si5 -95°	0.001
3	C1-O2-B3-C4 -179°; O2-B3-C4-Si5 -14°	0.066

COC(=O)BCP(C)C:

conformer	shape	energy above the lowest (eV)
1	C1-O2-C3-O4 1°; O2-C3-B5-C6 -89°; C3-B5-C6-P7 -86°; B5-C6-P7-C8 79°	0.000
2	C1-O2-C3-O4 0°; O2-C3-B5-C6 -95°; C3-B5-C6-P7 -100°; B5-C6-P7-C8 -179°	0.007
3	C1-O2-C3-O4 0°; O2-C3-B5-C6 -95°; C3-B5-C6-P7 104°; B5-C6-P7-C8 -179°	0.019
4	C1-O2-C3-O4 -2°; O2-C3-B5-C6 -118°; C3-B5-C6-P7 -105°; B5-C6-P7-C8 -75°	0.021
5	C1-O2-C3-O4 1°; O2-C3-B5-C6 179°; C3-B5-C6-P7 101°; B5-C6-P7-C8 -70°	0.090

COC(=O)BCc1ccc(C#N)cc1:

conformer	shape	energy above the lowest (eV)
1	C1-O2-C3-O4 -1°; O2-C3-B5-C6 83°; C3-B5-C6-C7 -101°; B5-C6-C7-C8 -88°	0.000
2	C1-O2-C3-O4 -1°; O2-C3-B5-C6 93°; C3-B5-C6-C7 -177°; B5-C6-C7-C8 110°	0.015
3	C1-O2-C3-O4 -1°; O2-C3-B5-C6 94°; C3-B5-C6-C7 162°; B5-C6-C7-C8 -115°	0.017
4	C1-O2-C3-O4 -1°; O2-C3-B5-C6 -168°; C3-B5-C6-C7 -94°; B5-C6-C7-C8 -88°	0.019
5	C1-O2-C3-O4 0°; O2-C3-B5-C6 179°; C3-B5-C6-C7 180°; B5-C6-C7-C8 -88°	0.115

COC(=O)BCc1ccc(Cl)cc1:

conformer	shape	energy above the lowest (eV)
1	C1-O2-C3-O4 1°; O2-C3-B5-C6 -84°; C3-B5-C6-C7 100°; B5-C6-C7-C8 86°	0.000
2	C1-O2-C3-O4 1°; O2-C3-B5-C6 165°; C3-B5-C6-C7 94°; B5-C6-C7-C8 -88°	0.011
3	C1-O2-C3-O4 -2°; O2-C3-B5-C6 9°; C3-B5-C6-C7 -94°; B5-C6-C7-C8 -82°	0.061
4	C1-O2-C3-O4 -2°; O2-C3-B5-C6 4°; C3-B5-C6-C7 -93°; B5-C6-C7-C8 92°	0.061
5	C1-O2-C3-O4 0°; O2-C3-B5-C6 179°; C3-B5-C6-C7 -180°; B5-C6-C7-C8 90°	0.139

COC(=O)CBC#N:

conformer	shape	energy above the lowest (eV)
1	C1-O2-C3-O4 -4°; O2-C3-C5-B6 -76°; C3-C5-B6-C7 11°	0.000
2	C1-O2-C3-O4 -1°; O2-C3-C5-B6 -76°; C3-C5-B6-C7 -172°	0.010
3	C1-O2-C3-O4 0°; O2-C3-C5-B6 86°; C3-C5-B6-C7 179°	0.010
4	C1-O2-C3-O4 0°; O2-C3-C5-B6 92°; C3-C5-B6-C7 -178°	0.011

COC(=O)CBC(=O)O:

conformer	shape	energy above the lowest (eV)
1	C1-O2-C3-O4 2°; O2-C3-C5-B6 67°; C3-C5-B6-C7 -31°; C5-B6-C7-O8 -94°; B6-C7-O9-H16 180°	0.000
2	C1-O2-C3-O4 -1°; O2-C3-C5-B6 -78°; C3-C5-B6-C7 -176°; C5-B6-C7-O8 -83°; B6-C7-O9-H16 180°	0.004